## Calculated torsional profiles (gas phase, the rest relaxed at each angle, atoms numbered as in the SMILES, hydrogens last, from a machine-learned potential, ±0.1 kcal/mol)

### N#C/C=C/CN

| C3-C4-C5-N6 angle (degrees) | energy (kcal/mol) |
| --- | --- |
| -150 | 1.3 |
| -120 | 0.7 |
| -90 | 2.3 |
| -60 | 3.1 |
| -30 | 0.9 |
| 0 | 0.0 |
| 30 | 0.9 |
| 60 | 3.1 |
| 90 | 2.3 |
| 120 | 0.7 |
| 150 | 1.3 |
| 180 | 2.8 |

### CCC(=O)C(C)=O

| C2-C3-C5-C6 angle (degrees) | energy (kcal/mol) |
| --- | --- |
| -150 | 0.7 |
| -120 | 2.4 |
| -90 | 4.4 |
| -60 | 5.6 |
| -30 | 5.8 |
| 0 | 6.2 |
| 30 | 5.8 |
| 60 | 5.6 |
| 90 | 4.4 |
| 120 | 2.4 |
| 150 | 0.7 |
| 180 | 0.0 |

### CC=C=CC(=O)O

| C3-C4-C5-O6 angle (degrees) | energy (kcal/mol) |
| --- | --- |
| -150 | 1.0 |
| -120 | 3.8 |
| -90 | 6.1 |
| -60 | 4.1 |
| -30 | 1.4 |
| 0 | 0.4 |
| 30 | 1.4 |
| 60 | 4.1 |
| 90 | 6.1 |
| 120 | 3.8 |
| 150 | 1.0 |
| 180 | 0.0 |